Distorted molecules: calculated positions (Å), displacements from the relaxed shape (Å), forces (kJ/mol/Å, ±0.9) and work on the way back, half of force times distance (kJ/mol); atoms in the order of the SMILES, hydrogens last

## C[S@](=O)CC[C@H](Br)c1ccc(F)cc1

26
positions, displacements, forces, work
C -0.365 0.311 3.832 -0.008 0.003 0.005 13.3 -47.6 -25.9 0.2
S -1.390 0.053 2.376 -0.025 -0.017 0.016 12.8 -5.9 -1.6 0.1
O -1.136 -1.357 1.931 0.003 -0.024 0.007 -2.6 66.2 11.4 0.8
C -0.488 1.193 1.266 -0.028 0.024 0.026 79.8 -36.9 51.1 0.9
C 0.978 0.792 0.995 -0.029 -0.053 0.026 31.2 367.3 -138.0 12.0
C 1.191 -0.439 0.226 -0.014 0.019 0.026 -4.8 -184.4 -76.6 2.7
Br 3.167 -0.739 -0.048 0.025 -0.033 -0.005 -66.6 19.1 21.0 1.2
C 0.497 -0.480 -1.128 -0.002 0.007 -0.005 19.9 -1.2 79.0 0.2
C -0.551 -1.365 -1.306 0.012 0.005 -0.001 10.9 -24.4 68.8 0.0
C -1.265 -1.372 -2.489 0.018 0.008 0.008 -111.7 -74.1 -55.4 1.5
C -0.902 -0.496 -3.481 0.018 -0.003 0.011 -64.9 12.8 -41.1 0.8
F -1.650 -0.502 -4.629 -0.041 -0.010 0.016 78.7 19.1 68.0 1.2
C 0.145 0.415 -3.306 0.014 0.019 0.040 -206.8 -36.2 -349.8 8.8
C 0.814 0.395 -2.167 -0.025 0.003 -0.016 213.9 53.4 234.1 4.5
H 0.647 -0.038 3.644 -0.001 0.027 -0.002 -4.9 -16.2 -3.9 0.2
H -0.820 -0.258 4.627 0.008 0.015 0.012 -6.2 -22.3 18.2 0.1
H -0.333 1.342 4.110 0.014 -0.021 0.012 -14.5 72.9 6.5 0.8
H -1.028 1.185 0.354 0.010 0.044 0.039 -63.2 -14.9 -88.2 2.4
H -0.562 2.223 1.650 0.006 0.057 -0.020 7.0 -45.3 20.0 1.5
H 1.553 0.834 1.883 -0.026 0.027 -0.013 51.5 -30.4 97.3 1.7
H 1.434 1.686 0.377 0.010 0.022 -0.003 -82.6 -142.1 92.0 2.1
H 0.855 -1.292 0.840 -0.042 0.014 0.039 34.1 20.6 -51.1 1.6
H -0.821 -2.024 -0.485 0.024 0.009 0.014 -2.6 7.9 -18.3 0.1
H -2.130 -2.047 -2.654 -0.020 0.008 0.000 77.2 52.2 16.2 0.6
H 0.381 1.055 -4.156 -0.004 -0.009 -0.001 8.0 -2.9 39.8 0.0
H 1.667 1.063 -2.084 -0.011 -0.001 -0.055 -6.9 -6.8 26.7 0.7

Sum of the work: 46.6 kJ/mol. Energy above the relaxed shape: 46.5 kJ/mol

## COCCNC(=O)CC(F)F

22
positions, displacements, forces, work
C -1.234 3.205 -0.137 0.034 0.017 0.099 -10.9 -354.0 -666.4 36.2
O -1.513 1.836 0.200 -0.001 0.003 0.131 -34.0 -85.4 -217.0 14.3
C -1.430 0.857 -1.233 -0.049 -0.151 -0.164 -14.7 232.3 420.3 51.6
C -1.630 -0.524 -0.662 -0.028 -0.108 -0.042 -64.8 551.0 589.6 41.2
N -0.654 -0.817 0.385 -0.034 -0.015 0.015 55.4 1.4 13.4 0.9
C 0.376 -1.664 0.114 0.010 0.021 0.021 -103.4 131.1 364.6 -4.7
O 0.452 -2.266 -0.888 0.006 0.043 0.064 68.0 -203.6 -346.8 15.3
C 1.345 -1.854 1.266 -0.049 0.028 0.077 297.1 -177.0 -243.6 19.1
C 2.826 -1.601 0.610 0.057 0.014 -0.031 -412.4 -193.9 301.4 17.8
F 2.711 -0.334 0.224 -0.180 -0.043 -0.119 190.9 156.4 60.9 24.2
F 3.646 -2.043 1.712 -0.058 -0.150 0.125 -9.9 187.3 -228.9 28.1
H -1.394 3.870 0.575 0.001 0.115 -0.106 45.2 227.6 390.2 7.6
H -0.266 3.149 -0.772 -0.015 -0.181 -0.161 -104.5 102.4 153.2 20.8
H -2.018 3.627 -0.887 -0.044 0.072 0.099 91.0 -94.4 57.2 2.6
H -2.251 1.179 -1.840 -0.129 -0.106 -0.011 -23.3 29.4 -40.0 -0.2
H -0.451 1.161 -1.537 -0.071 0.044 -0.034 44.6 -27.6 -57.4 1.2
H -1.531 -1.085 -1.429 -0.028 0.017 0.029 31.5 -467.6 -444.7 10.9
H -2.622 -0.456 -0.155 -0.020 0.055 0.044 51.1 -62.9 -80.2 4.0
H -0.516 -0.241 1.222 0.019 -0.021 0.037 -73.4 -6.6 -97.1 2.4
H 1.326 -1.106 2.006 0.094 0.131 -0.047 -37.8 45.9 116.1 1.5
H 1.435 -2.925 1.600 0.086 -0.004 0.091 -74.2 119.1 -0.1 3.4
H 2.974 -2.137 -0.286 -0.020 0.050 -0.031 88.7 -110.7 -44.6 3.0

Sum of the work: 301.2 kJ/mol. Energy above the relaxed shape: 327.4 kJ/mol

## FC/C=C\C=N\c1ccc(Cl)cc1

22
positions, displacements, forces, work
F -0.314 3.237 3.362 -0.046 -0.009 0.005 31.3 84.1 26.1 1.0
C -0.002 2.262 2.421 0.006 0.039 -0.034 -304.4 -139.1 307.1 8.8
C 0.674 1.189 3.183 -0.043 0.055 0.013 105.3 -488.6 -265.6 17.4
C 1.012 -0.121 2.699 -0.012 -0.046 0.020 -269.1 507.1 -185.8 11.9
C 0.655 -0.498 1.296 -0.050 0.038 -0.038 173.6 -237.3 264.2 13.9
N 0.124 0.284 0.469 -0.080 0.042 0.021 -7.5 41.9 -102.6 -0.1
C -0.116 -0.285 -0.782 0.000 0.021 0.027 -12.8 41.3 -237.6 2.8
C 0.161 0.409 -2.006 -0.019 -0.040 -0.061 180.7 335.3 595.7 26.6
C -0.112 -0.107 -3.173 -0.005 -0.067 0.037 44.0 117.1 -483.2 13.0
C -0.704 -1.314 -3.376 0.020 -0.036 -0.038 -75.8 -46.6 316.9 5.9
Cl -1.157 -1.780 -4.884 -0.059 0.106 0.031 -53.7 -89.1 -195.2 6.2
C -1.081 -1.980 -2.198 -0.021 0.048 0.021 -87.1 -355.5 -235.3 10.1
C -0.703 -1.519 -0.975 0.049 0.021 -0.020 -82.4 -37.4 241.6 4.8
H -1.022 1.965 2.097 -0.068 0.088 0.055 101.2 -17.8 -56.3 5.8
H 0.600 2.653 1.709 0.016 0.021 0.072 150.4 121.4 -240.2 6.2
H 1.004 1.314 4.153 -0.005 -0.065 -0.031 31.8 96.6 185.2 6.1
H 1.532 -0.798 3.269 -0.015 -0.020 -0.045 95.1 -128.5 128.2 2.3
H 0.961 -1.592 1.078 0.033 -0.011 -0.026 -56.2 152.7 -18.4 1.5
H 0.658 1.449 -1.800 0.011 0.034 0.021 -98.9 -189.3 -97.1 4.8
H 0.090 0.488 -4.087 -0.045 -0.045 0.006 2.3 -35.5 67.9 -1.0
H -1.611 -3.045 -2.314 -0.050 -0.068 0.025 108.6 250.3 40.0 10.7
H -1.034 -2.071 -0.078 -0.001 0.036 0.000 23.6 17.0 -55.7 -0.3

Sum of the work: 158.5 kJ/mol. Energy above the relaxed shape: 161.0 kJ/mol

## Nc1ccc(CSCCCO)cc1

28
positions, displacements, forces, work
N -0.963 -1.546 -4.136 0.106 0.026 0.070 -632.1 -239.8 -779.2 63.9
C -0.295 -1.140 -3.119 0.141 -0.099 -0.038 -192.0 8.8 120.7 16.3
C -0.267 -1.768 -1.954 -0.008 0.041 -0.022 154.3 -50.9 32.6 2.0
C 0.496 -1.253 -0.948 0.068 0.039 -0.109 -89.8 -458.6 512.8 39.9
C 0.916 -0.039 -0.686 -0.040 -0.035 0.174 -235.0 220.4 -985.6 84.9
C 1.630 0.506 0.315 -0.054 -0.041 -0.014 178.1 948.4 -377.1 21.6
S 0.736 1.980 0.994 -0.118 0.002 -0.094 106.2 -34.1 29.8 7.7
C -0.816 1.147 1.456 -0.035 -0.124 0.038 -7.9 990.4 -96.2 63.1
C -0.734 0.238 2.454 0.096 0.112 0.032 -411.9 -694.5 52.8 57.8
C -0.262 0.566 3.803 0.022 0.104 0.000 52.7 -132.8 135.2 6.3
O 1.197 0.478 3.789 0.066 0.019 -0.074 -415.2 -507.9 571.0 39.7
C 0.685 0.705 -2.040 -0.089 -0.055 -0.026 223.0 236.1 355.9 21.0
C 0.022 0.135 -3.060 -0.071 -0.118 0.049 221.6 706.6 -270.7 56.2
H -1.624 -2.400 -4.084 0.105 -0.095 -0.079 189.6 184.4 26.7 -0.1
H -1.492 -0.843 -4.906 -0.027 0.040 -0.082 240.0 -209.8 311.5 20.2
H -0.637 -2.717 -1.914 0.016 0.100 -0.019 -82.1 -239.3 46.7 13.1
H 0.551 -1.990 -0.073 -0.008 -0.083 -0.115 15.2 79.0 -85.8 -1.6
H 1.789 -0.151 0.910 -0.043 0.073 -0.174 207.9 -719.1 795.9 100.0
H 2.635 0.866 -0.080 -0.030 -0.066 -0.131 -111.1 -5.6 66.7 2.5
H -1.386 2.265 1.808 -0.021 0.149 0.022 119.5 -278.0 -43.4 22.4
H -1.274 1.098 0.548 -0.066 0.135 0.085 -150.9 -165.7 -208.8 15.1
H -0.319 -0.663 1.881 -0.026 0.079 -0.158 39.4 52.8 169.5 11.8
H -1.874 -0.223 2.509 0.003 -0.051 -0.014 215.5 108.1 36.2 2.7
H -0.658 -0.225 4.520 -0.046 0.066 0.002 100.4 70.7 -86.6 0.1
H -0.798 1.472 4.197 -0.114 0.045 0.063 122.3 -8.4 -52.6 8.8
H 1.510 1.084 3.276 0.076 -0.052 0.029 265.0 571.6 -477.3 11.7
H 1.156 1.795 -2.173 -0.006 0.025 -0.125 -137.1 -231.3 43.8 5.2
H -0.114 0.894 -3.966 -0.088 0.035 0.032 14.2 -201.6 155.2 1.7

Sum of the work: 694.0 kJ/mol. Energy above the relaxed shape: 691.5 kJ/mol